Computed positions (Å), a molecule relaxed and distorted. Atoms in the order of the SMILES, hydrogens last

NC/N=C\OC(F)(F)F

Relaxed:
Positions:
N1 2.382 -1.710 0.401
C2 1.080 -1.124 0.228
N3 1.116 0.329 0.022
C4 0.038 0.941 -0.134
O5 -1.191 0.279 -0.121
C6 -2.283 1.058 -0.296
F7 -2.393 1.979 0.660
F8 -3.346 0.284 -0.265
F9 -2.253 1.702 -1.461
H10 2.852 -1.285 1.188
H11 2.953 -1.529 -0.413
H12 0.592 -1.593 -0.626
H13 0.476 -1.341 1.109
H14 -0.021 2.010 -0.291

0.747 eV higher:
Positions:
N1 2.497 -1.704 0.397
C2 1.106 -1.101 0.228
N3 1.086 0.348 0.059
C4 0.054 0.982 -0.088
O5 -1.164 0.275 -0.208
C6 -2.266 1.027 -0.276
F7 -2.443 1.999 0.707
F8 -3.394 0.259 -0.222
F9 -2.271 1.690 -1.451
H10 2.834 -1.270 1.197
H11 2.974 -1.525 -0.390
H12 0.601 -1.602 -0.624
H13 0.505 -1.307 1.163
H14 -0.071 1.978 -0.230